**Calculated heats of reaction (gas phase, 298.15 K, machine-learned potential, ±0.6 kcal/mol)**

reaction,heat of reaction (kcal/mol)
O=[N+]([O-])c1nn[nH]c1S + O (water) ⇌ Sc1cnn[nH]1 + O[N+](=O)[O-] (nitric acid),25.2
Sc1[nH]nnc1Cl + Cl (hydrogen chloride) ⇌ Sc1cnn[nH]1 + ClCl (chlorine),25.4